Geometry of N/C=C/C=C/C=C\C(N)=O, C7H10N2O, calculated (isolated molecules, Å, at the energy minimum)

Rotational constants (GHz): 5.283, 0.397, 0.370

20
C7H10N2O
N 4.33 1.55 1.11
C 3.34 1.16 0.24
C 2.11 0.72 0.58
C 1.10 0.43 -0.40
C -0.14 -0.03 -0.11
C -1.08 -0.31 -1.16
C -2.35 -0.76 -1.04
C -3.03 -1.06 0.24
N -4.32 -1.50 0.08
O -2.53 -0.96 1.34
H 4.22 1.23 2.06
H 5.27 1.45 0.78
H 3.58 1.30 -0.81
H 1.86 0.59 1.63
H 1.37 0.58 -1.44
H -0.45 -0.19 0.91
H -0.73 -0.13 -2.17
H -2.92 -0.92 -1.95
H -4.86 -1.65 0.91
H -4.78 -1.48 -0.80